# Conformers, computed (gas phase, atoms numbered as in the SMILES, hydrogens last, machine-learned potential, ±0.1 kcal/mol)

## CP(C)C(=O)CC(=O)c1ccc([N+](=O)[O-])cc1

conformer  shape                                                                                          ΔE (kcal/mol)
1          C1-P2-C4-O5 31°; P2-C4-C6-C7 -51°; C4-C6-C7-O8 108°; C6-C7-C9-C10 179°; C11-C12-N13-O14 179°   0.00
2          C1-P2-C4-O5 23°; P2-C4-C6-C7 103°; C4-C6-C7-O8 -99°; C6-C7-C9-C10 -7°; C11-C12-N13-O14 -1°     0.44
3          C1-P2-C4-O5 -23°; P2-C4-C6-C7 -98°; C4-C6-C7-O8 103°; C6-C7-C9-C10 4°; C11-C12-N13-O14 1°      0.45
4          C1-P2-C4-O5 128°; P2-C4-C6-C7 105°; C4-C6-C7-O8 -98°; C6-C7-C9-C10 -4°; C11-C12-N13-O14 -177°  0.48

## C#CCC[C@@H](CN)C(=C)C

conformer  shape                                                                                        ΔE (kcal/mol)
1          C2-C3-C4-C5 -62°; C3-C4-C5-C6 176°; C4-C5-C6-N7 -177°; C5-C6-N7-H19 62°; C4-C5-C8-C9 119°    0.00
2          C2-C3-C4-C5 -179°; C3-C4-C5-C6 178°; C4-C5-C6-N7 -172°; C5-C6-N7-H19 -59°; C4-C5-C8-C9 126°  0.25
3          C2-C3-C4-C5 55°; C3-C4-C5-C6 55°; C4-C5-C6-N7 56°; C5-C6-N7-H19 61°; C4-C5-C8-C9 -24°        0.71
4          C2-C3-C4-C5 -59°; C3-C4-C5-C6 172°; C4-C5-C6-N7 61°; C5-C6-N7-H19 -176°; C4-C5-C8-C9 -33°    0.78
5          C2-C3-C4-C5 -61°; C3-C4-C5-C6 177°; C4-C5-C6-N7 -178°; C5-C6-N7-H19 59°; C4-C5-C8-C9 -67°    1.00

## CC(C)(C)/C=C(/O)Cc1ccc(Cl)cc1

conformer  shape                                                                     ΔE (kcal/mol)
1          C1-C2-C5-C6 60°; C5-C6-O7-H26 2°; C5-C6-C8-C9 -116°; C6-C8-C9-C10 -140°   0.00
2          C1-C2-C5-C6 71°; C5-C6-O7-H26 -1°; C5-C6-C8-C9 98°; C6-C8-C9-C10 34°      0.20
3          C1-C2-C5-C6 -147°; C5-C6-O7-H26 -1°; C5-C6-C8-C9 -78°; C6-C8-C9-C10 142°  0.26
4          C1-C2-C5-C6 10°; C5-C6-O7-H26 0°; C5-C6-C8-C9 86°; C6-C8-C9-C10 33°       0.33
5          C1-C2-C5-C6 14°; C5-C6-O7-H26 -3°; C5-C6-C8-C9 108°; C6-C8-C9-C10 91°     0.77

## CN(/C=C\C(=O)O)CS

conformer  shape                                                                                     ΔE (kcal/mol)
1          C1-N2-C3-C4 -166°; C3-C4-C5-O6 3°; C4-C5-O7-H15 -178°; C1-N2-C8-S9 72°; N2-C8-S9-H18 87°  0.00
2          C1-N2-C3-C4 23°; C3-C4-C5-O6 13°; C4-C5-O7-H15 -176°; C1-N2-C8-S9 69°; N2-C8-S9-H18 67°   1.83

## COc1ccc2cc(C(F)(F)F)oc2c1

conformer  shape                               ΔE (kcal/mol)
1          C1-O2-C3-C4 -179°; C7-C8-C9-F10 0°  0.00
2          C1-O2-C3-C4 0°; C7-C8-C9-F10 -1°    0.90

## C=C[C@@H](N)CCCO

conformer  shape                                                                                                                      ΔE (kcal/mol)
1          C1-C2-C3-N4 126°; C2-C3-N4-H13 -177°; C2-C3-C5-C6 -47°; C3-C5-C6-C7 -67°; C5-C6-C7-O8 75°; hydrogen bond O8-H···N4 1.88 Å  0.00
2          C1-C2-C3-N4 1°; C2-C3-N4-H13 46°; C2-C3-C5-C6 -70°; C3-C5-C6-C7 -102°; C5-C6-C7-O8 69°; hydrogen bond O8-H···N4 2.04 Å     2.78
3          C1-C2-C3-N4 117°; C2-C3-N4-H13 -52°; C2-C3-C5-C6 -178°; C3-C5-C6-C7 -55°; C5-C6-C7-O8 -56°                                 3.16
4          C1-C2-C3-N4 -2°; C2-C3-N4-H13 -58°; C2-C3-C5-C6 171°; C3-C5-C6-C7 -178°; C5-C6-C7-O8 62°                                   3.35
5          C1-C2-C3-N4 117°; C2-C3-N4-H13 -55°; C2-C3-C5-C6 173°; C3-C5-C6-C7 178°; C5-C6-C7-O8 65°                                   3.62